Bond strengths, calculated (gas phase, 298.15 K, from a machine-learned potential, ±2 kJ/mol):

CC(C)(C)CC(=O)NCC=O:

{"bond": "C-C", "radicals_formed": "[CH2]NC(=O)CC(C)(C)C + [CH]=O", "bond_dissociation_enthalpy_kj_per_mol": 325}
{"bond": "C-H", "radicals_formed": "CC(C)(C)CC(=O)N[CH]C=O + [H]", "bond_dissociation_enthalpy_kj_per_mol": 333}
{"bond": "C-C", "radicals_formed": "C[C](C)C + [CH2]C(=O)NCC=O", "bond_dissociation_enthalpy_kj_per_mol": 348}
{"bond": "C-C", "radicals_formed": "[CH3] + C[C](C)CC(=O)NCC=O", "bond_dissociation_enthalpy_kj_per_mol": 364}
{"bond": "C-C", "radicals_formed": "[CH2]C(C)(C)C + O=[C]NCC=O", "bond_dissociation_enthalpy_kj_per_mol": 373}
{"bond": "C-N", "radicals_formed": "CC(C)(C)CC([NH])=O + [CH2]C=O", "bond_dissociation_enthalpy_kj_per_mol": 376}
{"bond": "C-H", "radicals_formed": "CC(C)(C)CC(=O)NC[C]=O + [H]", "bond_dissociation_enthalpy_kj_per_mol": 384}
{"bond": "C-H", "radicals_formed": "CC(C)(C)[CH]C(=O)NCC=O + [H]", "bond_dissociation_enthalpy_kj_per_mol": 398}
{"bond": "C-N", "radicals_formed": "CC(C)(C)C[C]=O + [NH]CC=O", "bond_dissociation_enthalpy_kj_per_mol": 406}
{"bond": "C-H", "radicals_formed": "[CH2]C(C)(C)CC(=O)NCC=O + [H]", "bond_dissociation_enthalpy_kj_per_mol": 430}
{"bond": "N-H", "radicals_formed": "CC(C)(C)CC(=O)[N]CC=O + [H]", "bond_dissociation_enthalpy_kj_per_mol": 462}

OCCc1ccc[nH]1:

{"bond": "C-C", "radicals_formed": "[CH2]O + [CH2]c1ccc[nH]1", "bond_dissociation_enthalpy_kj_per_mol": 309}
{"bond": "C-H", "radicals_formed": "OC[CH]c1ccc[nH]1 + [H]", "bond_dissociation_enthalpy_kj_per_mol": 358}
{"bond": "N-H", "radicals_formed": "OCCC1=CC=C[N]1 + [H]", "bond_dissociation_enthalpy_kj_per_mol": 391}
{"bond": "C-H", "radicals_formed": "O[CH]Cc1ccc[nH]1 + [H]", "bond_dissociation_enthalpy_kj_per_mol": 398}
{"bond": "C-O", "radicals_formed": "[OH] + [CH2]Cc1ccc[nH]1", "bond_dissociation_enthalpy_kj_per_mol": 403}
{"bond": "O-H", "radicals_formed": "[O]CCc1ccc[nH]1 + [H]", "bond_dissociation_enthalpy_kj_per_mol": 441}
{"bond": "C-C", "radicals_formed": "[CH2]CO + [c]1ccc[nH]1", "bond_dissociation_enthalpy_kj_per_mol": 472}
{"bond": "C-H", "radicals_formed": "OCCc1[c]cc[nH]1 + [H]", "bond_dissociation_enthalpy_kj_per_mol": 498}
{"bond": "C-H", "radicals_formed": "OCCc1c[c]c[nH]1 + [H]", "bond_dissociation_enthalpy_kj_per_mol": 499}
{"bond": "C-H", "radicals_formed": "OCCc1cc[c][nH]1 + [H]", "bond_dissociation_enthalpy_kj_per_mol": 500}